Enthalpies of isomers (calculated, gas phase, 298.15 K)

C5H8ClNO2 (±0.19 kcal/mol)

isomer: enthalpy above the lowest of these (kcal/mol)
O/N=C(\CCCl)[C@H]1CO1: 0.0
O/N=C(/CCCl)[C@H]1CO1: 1.3

C4H10BrN3O (±0.4 kcal/mol)

NCCNC(=O)NCBr: 0.0
NC[C@H](N)C(=O)NCBr: 3.4
NCCNC(=O)[C@H](N)Br: 2.5

C11H15NS (±0.2 kcal/mol)

S[C@H]1CCC[C@@H](c2ccccc2)N1: 0.0
S[C@H]1CCC[C@H](c2ccccc2)N1: 0.2

C11H18S (±0.2 kcal/mol)

C=C[C@H](S/C=C/C(C)C)C(=C)C: 0.3
C=C[C@H](S/C=C\C(C)C)C(=C)C: 0.0

C16H26N4O4 (±0.3 kcal/mol)

NNc1cccc(O[C@H]2CC[C@@]3(NO)COCC[C@H]3CCO2)c1N: 0.4
NNc1cccc(O[C@H]2CC[C@@]3(NO)COCC[C@@H]3CCO2)c1N: 1.5
NNc1cccc(O[C@H]2CC[C@]3(NO)COCC[C@H]3CCO2)c1N: 4.3
NNc1cccc(O[C@H]2CC[C@]3(NO)COCC[C@@H]3CCO2)c1N: 0.0

C7H10O2 (±0.19 kcal/mol)

O/C(=C\[C@H]1CO1)C1CC1: 0.0
O/C(=C/[C@H]1CO1)C1CC1: 4.7